Conformers (computed, gas phase, atoms numbered as in the SMILES, hydrogens last, ±0.4 kJ/mol):

**C#C[C@]1(N(C)CO[Si](C)(C)C)O[C@@H](C(=O)OC)N[C@](Cl)(SC)[C@H]1N**

| conformer | shape | energy above the lowest (kJ/mol) |
| --- | --- | --- |
| 1 | C2-C3-N4-C5 72°; C3-N4-C6-O7 -149°; N4-C6-O7-Si8 80°; C6-O7-Si8-C9 -62°; O12-C13-C14-O15 158°; C2 on C3 axial; N4 on C3 equatorial; C14 on C13 equatorial; Cl20 on C19 equatorial; S21 on C19 axial; N24 on C23 axial | 0.0 |
| 2 | C2-C3-N4-C5 -60°; C3-N4-C6-O7 170°; N4-C6-O7-Si8 -76°; C6-O7-Si8-C9 -50°; O12-C13-C14-O15 156°; C2 on C3 axial; N4 on C3 equatorial; C14 on C13 equatorial; Cl20 on C19 equatorial; S21 on C19 axial; N24 on C23 axial | 5.9 |
| 3 | C2-C3-N4-C5 -61°; C3-N4-C6-O7 169°; N4-C6-O7-Si8 -76°; C6-O7-Si8-C9 -168°; O12-C13-C14-O15 -12°; C2 on C3 axial; N4 on C3 equatorial; C14 on C13 equatorial; Cl20 on C19 equatorial; S21 on C19 axial; N24 on C23 axial | 11.8 |
| 4 | C2-C3-N4-C5 33°; C3-N4-C6-O7 -175°; N4-C6-O7-Si8 78°; C6-O7-Si8-C9 46°; O12-C13-C14-O15 -92° | 16.0 |
| 5 | C2-C3-N4-C5 -155°; C3-N4-C6-O7 -156°; N4-C6-O7-Si8 69°; C6-O7-Si8-C9 170°; O12-C13-C14-O15 158°; C2 on C3 axial; N4 on C3 equatorial; C14 on C13 equatorial; Cl20 on C19 equatorial; S21 on C19 axial; N24 on C23 axial | 19.3 |

**COc1ccc(C/C(O)=C\CC(=O)O)cc1**

| conformer | shape | energy above the lowest (kJ/mol) |
| --- | --- | --- |
| 1 | C1-O2-C3-C4 1°; C5-C6-C7-C8 -65°; C6-C7-C8-O9 -50°; C7-C8-O9-H24 23°; C8-C10-C11-C12 -85° | 0.0 |
| 2 | C1-O2-C3-C4 0°; C5-C6-C7-C8 -90°; C6-C7-C8-O9 -73°; C7-C8-O9-H24 175°; C8-C10-C11-C12 -101° | 0.7 |
| 3 | C1-O2-C3-C4 -179°; C5-C6-C7-C8 -88°; C6-C7-C8-O9 -69°; C7-C8-O9-H24 177°; C8-C10-C11-C12 -99° | 1.0 |
| 4 | C1-O2-C3-C4 0°; C5-C6-C7-C8 109°; C6-C7-C8-O9 -51°; C7-C8-O9-H24 23°; C8-C10-C11-C12 -102° | 1.9 |
| 5 | C1-O2-C3-C4 -1°; C5-C6-C7-C8 106°; C6-C7-C8-O9 -49°; C7-C8-O9-H24 21°; C8-C10-C11-C12 80° | 2.7 |

**CC(C)C(=O)CC#N**

| conformer | shape | energy above the lowest (kJ/mol) |
| --- | --- | --- |
| 1 | C1-C2-C4-O5 7°; C2-C4-C6-C7 32° | 0.0 |
| 2 | C1-C2-C4-O5 -89°; C2-C4-C6-C7 -51° | 6.7 |
| 3 | C1-C2-C4-O5 136°; C2-C4-C6-C7 86° | 9.4 |
| 4 | C1-C2-C4-O5 -97°; C2-C4-C6-C7 -167° | 10.0 |

**O=C(CC(F)F)NCOC(F)(F)F**

| conformer | shape | energy above the lowest (kJ/mol) |
| --- | --- | --- |
| 1 | O1-C2-C3-C4 104°; C2-C3-C4-F5 -174°; O1-C2-N7-C8 -10°; C2-N7-C8-O9 -85°; N7-C8-O9-C10 176° | 0.0 |
| 2 | O1-C2-C3-C4 -81°; C2-C3-C4-F5 175°; O1-C2-N7-C8 -178°; C2-N7-C8-O9 76°; N7-C8-O9-C10 89° | 4.4 |
| 3 | O1-C2-C3-C4 -78°; C2-C3-C4-F5 -67°; O1-C2-N7-C8 -177°; C2-N7-C8-O9 79°; N7-C8-O9-C10 -177° | 6.4 |
| 4 | O1-C2-C3-C4 -15°; C2-C3-C4-F5 -75°; O1-C2-N7-C8 170°; C2-N7-C8-O9 -77°; N7-C8-O9-C10 179° | 8.3 |

**FC(F)c1nncn1CNc1cccc2ccccc12**

| conformer | shape | energy above the lowest (kJ/mol) |
| --- | --- | --- |
| 1 | F1-C2-C4-N5 123°; C7-N8-C9-N10 90°; N8-C9-N10-C11 -55°; C9-N10-C11-C12 104° | 0.0 |
| 2 | F1-C2-C4-N5 119°; C7-N8-C9-N10 93°; N8-C9-N10-C11 -67°; C9-N10-C11-C12 -30° | 4.3 |
| 3 | F1-C2-C4-N5 108°; C7-N8-C9-N10 -125°; N8-C9-N10-C11 63°; C9-N10-C11-C12 14° | 5.6 |
| 4 | F1-C2-C4-N5 -126°; C7-N8-C9-N10 -29°; N8-C9-N10-C11 -63°; C9-N10-C11-C12 -9° | 7.5 |
| 5 | F1-C2-C4-N5 124°; C7-N8-C9-N10 -85°; N8-C9-N10-C11 174°; C9-N10-C11-C12 -6° | 11.8 |

**C[S@](=O)CNC(=O)C[SiH3]**

| conformer | shape | energy above the lowest (kJ/mol) |
| --- | --- | --- |
| 1 | C1-S2-C4-N5 68°; S2-C4-N5-C6 -110°; C4-N5-C6-O7 -9°; N5-C6-C8-Si9 -129° | 0.0 |
| 2 | C1-S2-C4-N5 67°; S2-C4-N5-C6 -106°; C4-N5-C6-O7 -8°; N5-C6-C8-Si9 96° | 0.1 |
| 3 | C1-S2-C4-N5 69°; S2-C4-N5-C6 -105°; C4-N5-C6-O7 -9°; N5-C6-C8-Si9 165° | 2.4 |
| 4 | C1-S2-C4-N5 68°; S2-C4-N5-C6 -107°; C4-N5-C6-O7 -9°; N5-C6-C8-Si9 -177° | 2.4 |
| 5 | C1-S2-C4-N5 170°; S2-C4-N5-C6 96°; C4-N5-C6-O7 10°; N5-C6-C8-Si9 -166° | 8.4 |